Reaction enthalpies from bond strengths, calculated (isolated molecules, 298.15 K, bond dissociation enthalpies in kJ/mol, ±2 kJ/mol)

Fc1ccc(Cl)[nH]1 + ammonia, N → Nc1ccc(F)[nH]1 + hydrogen chloride, Cl; broken C-Cl in Fc1ccc(Cl)[nH]1 424, N-H in ammonia, N 449; formed C-N in Nc1ccc(F)[nH]1 456, Cl-H in hydrogen chloride, Cl 431; ΔH 873 - 887 = -14 kJ/mol

N#Cc1ccc(O)[nH]1 + hydrogen sulfide, S → Oc1ccc(S)[nH]1 + hydrogen cyanide, C#N; broken C-C in N#Cc1ccc(O)[nH]1 597, S-H in hydrogen sulfide, S 380; formed C-S in Oc1ccc(S)[nH]1 403, C-H in hydrogen cyanide, C#N 528; ΔH 977 - 931 = 46 kJ/mol